Enthalpies of isomers (calculated, gas phase, 298.15 K):

C9H13N5O3S (±0.012 eV):

| isomer | ΔH relative to the lowest isomer listed (eV) |
| --- | --- |
| CS[C@@]1(O)CC[C@@H](/N=N/c2ncn[nH]2)[C@@H]1C(=O)O | 0.000 |
| CS[C@@]1(O)CC[C@@H](/N=N/c2ncn[nH]2)[C@H]1C(=O)O | 0.036 |

C6H6O4 (±0.009 eV):

| isomer | ΔH relative to the lowest isomer listed (eV) |
| --- | --- |
| O=CC(=O)/C=C/[C@@H](O)C=O | 0.000 |
| O=CC(=O)/C=C\[C@@H](O)C=O | 0.000 |

C10H19N (±0.02 eV):

| isomer | ΔH relative to the lowest isomer listed (eV) |
| --- | --- |
| C=C[C@@H](C)N/C=C/C(C)(C)C | 0.000 |
| C=C(C)CN(C)/C=C/C(C)C | 0.190 |
| CC/C=C/N(C)CC1CCC1 | 0.582 |
| CC(C)CN(C)/C=C/C1CC1 | 0.594 |
| CC(C)/C=C/N(C)CC1CC1 | 0.601 |

C7H11NO (±0.008 eV):

| isomer | ΔH relative to the lowest isomer listed (eV) |
| --- | --- |
| CC/N=C/C=C/[C@@H]1CO1 | 0.000 |
| CC/N=C/C=C\[C@@H]1CO1 | 0.091 |
| CC/N=C\C=C\[C@@H]1CO1 | 0.172 |